Electron affinities of radicals (computed, gas phase, 298.15 K, machine-learned potential, ±1.9 kJ/mol)

radical: anion, electron affinity (kJ/mol)
- [NH]C(=O)C1C=CC=C1: [NH-]C(=O)C1C=CC=C1, 290
- NC(=O)[C]1C=CC=C1: NC(=O)[c-]1cccc1, 240
- [O]C(=O)CC1C=CC=C1: O=C([O-])CC1C=CC=C1, 341
- O=C(O)[CH]C1C=CC=C1: O=C(O)[CH-]C1C=CC=C1, 181
- [O]B(O)C1C=CC=C1: [O-]B(O)C1C=CC=C1, 308
- [O]C1C=CC=C1: [O-]C1C=CC=C1, 202